Calculated bond dissociation enthalpies (isolated molecules, 298.15 K, ±1.9 kJ/mol)

**C=CCCC(C)F**

bond	radicals formed	bond dissociation enthalpy (kJ/mol)
C-C	[CH2]C=C (allyl radical) + [CH2]C(C)F	319.0
C-H	C=C[CH]CC(C)F + [H] (hydrogen atom)	358.4
C-C	[CH2]CC=C + C[CH]F	383.4
C-C	C=CCC[CH]F + [CH3] (methyl radical)	387.6
C-H	C=CCC[C](C)F + [H] (hydrogen atom)	412.3
C-H	C=CC[CH]C(C)F + [H] (hydrogen atom)	420.5
C-C	[CH]=C (vinyl radical) + [CH2]CC(C)F	420.7
C-H	[CH2]C(F)CCC=C + [H] (hydrogen atom)	431.4
C-H	C=[C]CCC(C)F + [H] (hydrogen atom)	450.2
C-H	[CH]=CCCC(C)F + [H] (hydrogen atom)	465.8
C-F	C=CCC[CH]C + [F] (fluorine atom)	483.0

**O=C1CC(C2CC2)CN1**

bond	radicals formed	bond dissociation enthalpy (kJ/mol)
C-H	O=C1CC(C2CC2)[CH]N1 + [H] (hydrogen atom)	389.8
C-H	O=C1C[C](C2CC2)CN1 + [H] (hydrogen atom)	396.6
C-H	O=C1[CH]C(C2CC2)CN1 + [H] (hydrogen atom)	401.3
C-C	O=C1C[CH]CN1 + [CH]1CC1	405.9
C-H	O=C1CC([C]2CC2)CN1 + [H] (hydrogen atom)	446.3
N-H	O=C1CC(C2CC2)C[N]1 + [H] (hydrogen atom)	452.0
C-H	O=C1CC(C2[CH]C2)CN1 + [H] (hydrogen atom)	456.1